Tautomeric equilibria (computed, isolated molecules, 298.15 K, ±0.5 kcal/mol)

tautomer A	tautomer B	ΔH (A to B) (kcal/mol)	ΔG (A to B) (kcal/mol)
COCC(C)(C)OC(C)=O	C=C(O)OC(C)(C)COC	24.4	25.6